# Geometry, computed (gas phase, Å, at the energy minimum)

## CC[C@@H]1CC[C@@H]1O, C6H12O

19
C6H12O
C 1.0317 -0.9137 -0.5081
H -1.1400 0.6581 -0.8202
H -2.1840 -0.5926 0.9535
C -0.1320 -1.8912 -0.2211
H 1.1328 0.5422 1.2134
H 0.2400 -1.6184 1.9036
C -0.3402 -1.1502 1.1104
H 0.9832 2.7222 -0.0555
H 1.9885 -1.3170 -0.1831
C 0.4280 0.0651 0.5311
C -0.4693 1.1224 -0.0898
O -1.6343 -0.9884 1.6329
C 0.3297 2.2246 -0.7719
H -0.9715 -1.7167 -0.8944
H -1.1013 1.5569 0.6880
H -0.3244 2.9772 -1.2095
H 1.1310 -0.5452 -1.5271
H 0.0766 -2.9575 -0.1843
H 0.9555 1.8220 -1.5679

Rotational constants (GHz): 4.018, 2.017, 1.541

## CC[C@@H]1CC[C@@H]1P(C)C, C8H17P

26
C8H17P
H 2.0592 -2.4807 -1.5022
C -1.3380 1.4947 0.1520
H -0.4334 0.7305 1.9628
C 1.6504 -1.8714 -0.6963
C -2.6115 -0.9438 1.7249
H 0.4014 2.7986 0.4400
H -3.0870 -1.9229 1.7506
H 2.4609 -1.5919 -0.0203
H -2.0083 2.1602 0.6917
H -1.4162 -1.3648 -0.0144
H -0.6045 -1.6952 1.5090
C 2.3314 0.4284 -2.1004
C 0.0481 2.0350 -0.2518
H 0.1681 2.3996 -1.2713
H -1.8602 1.0763 -0.7093
H -2.4871 -0.6026 2.7533
H -3.2927 -0.2537 1.2266
C 0.6518 0.6465 0.0942
H 3.1193 0.5157 -1.3498
C -1.2710 -0.9920 1.0032
H 2.0795 1.4225 -2.4670
C -0.6260 0.3775 0.9452
P 0.8337 -0.3905 -1.4180
H 1.5983 0.6522 0.6415
H 2.7074 -0.1530 -2.9416
H 0.9264 -2.4752 -0.1527

Rotational constants (GHz): 2.100, 0.944, 0.721